## Bond dissociation enthalpies, calculated (isolated molecules, 298.15 K, some bonds left out, ±0.6 kcal/mol)

### O=[N+]([O-])c1ccc(C(O)(O)CCl)cc1

{"bond": "C-C", "radicals_formed": "O=[N+]([O-])c1cc[c]cc1 + O[C](O)CCl", "bond_dissociation_enthalpy_kcal_per_mol": 99.4}
{"bond": "C-O", "radicals_formed": "O=[N+]([O-])c1ccc([C](O)CCl)cc1 + [OH]", "bond_dissociation_enthalpy_kcal_per_mol": 86.9}
{"bond": "C-C", "radicals_formed": "O=[N+]([O-])c1ccc([C](O)O)cc1 + [CH2]Cl", "bond_dissociation_enthalpy_kcal_per_mol": 73.9}
{"bond": "C-Cl", "radicals_formed": "[CH2]C(O)(O)c1ccc([N+](=O)[O-])cc1 + [Cl]", "bond_dissociation_enthalpy_kcal_per_mol": 85.5}
{"bond": "C-H", "radicals_formed": "O=[N+]([O-])c1[c]cc(C(O)(O)CCl)cc1 + [H]", "bond_dissociation_enthalpy_kcal_per_mol": 115.6}
{"bond": "C-H", "radicals_formed": "O=[N+]([O-])c1c[c]c(C(O)(O)CCl)cc1 + [H]", "bond_dissociation_enthalpy_kcal_per_mol": 114.5}
{"bond": "O-H", "radicals_formed": "[O]C(O)(CCl)c1ccc([N+](=O)[O-])cc1 + [H]", "bond_dissociation_enthalpy_kcal_per_mol": 109.9}
{"bond": "C-H", "radicals_formed": "O=[N+]([O-])c1ccc(C(O)(O)[CH]Cl)cc1 + [H]", "bond_dissociation_enthalpy_kcal_per_mol": 99.8}

### O=[N+]([O-])c1ccc(CC(O)(O)Br)cc1

{"bond": "C-C", "radicals_formed": "O=[N+]([O-])c1cc[c]cc1 + [CH2]C(O)(O)Br", "bond_dissociation_enthalpy_kcal_per_mol": 104.6}
{"bond": "C-C", "radicals_formed": "[CH2]c1ccc([N+](=O)[O-])cc1 + O[C](O)Br", "bond_dissociation_enthalpy_kcal_per_mol": 77.0}
{"bond": "C-O", "radicals_formed": "O=[N+]([O-])c1ccc(C[C](O)Br)cc1 + [OH]", "bond_dissociation_enthalpy_kcal_per_mol": 99.5}
{"bond": "C-Br", "radicals_formed": "O=[N+]([O-])c1ccc(C[C](O)O)cc1 + [Br]", "bond_dissociation_enthalpy_kcal_per_mol": 70.7}
{"bond": "C-H", "radicals_formed": "O=[N+]([O-])c1c[c]c(CC(O)(O)Br)cc1 + [H]", "bond_dissociation_enthalpy_kcal_per_mol": 113.4}
{"bond": "C-H", "radicals_formed": "O=[N+]([O-])c1ccc([CH]C(O)(O)Br)cc1 + [H]", "bond_dissociation_enthalpy_kcal_per_mol": 92.5}

### O=[N+]([O-])c1ccc(CC(O)(O)[SiH3])cc1

{"bond": "C-C", "radicals_formed": "O=[N+]([O-])c1cc[c]cc1 + [CH2]C(O)(O)[SiH3]", "bond_dissociation_enthalpy_kcal_per_mol": 103.9}
{"bond": "C-C", "radicals_formed": "[CH2]c1ccc([N+](=O)[O-])cc1 + O[C](O)[SiH3]", "bond_dissociation_enthalpy_kcal_per_mol": 69.6}
{"bond": "C-O", "radicals_formed": "O=[N+]([O-])c1ccc(C[C](O)[SiH3])cc1 + [OH]", "bond_dissociation_enthalpy_kcal_per_mol": 91.8}
{"bond": "C-Si", "radicals_formed": "O=[N+]([O-])c1ccc(C[C](O)O)cc1 + [SiH3]", "bond_dissociation_enthalpy_kcal_per_mol": 77.0}
{"bond": "C-H", "radicals_formed": "O=[N+]([O-])c1[c]cc(CC(O)(O)[SiH3])cc1 + [H]", "bond_dissociation_enthalpy_kcal_per_mol": 115.4}
{"bond": "C-H", "radicals_formed": "O=[N+]([O-])c1c[c]c(CC(O)(O)[SiH3])cc1 + [H]", "bond_dissociation_enthalpy_kcal_per_mol": 113.3}
{"bond": "C-H", "radicals_formed": "O=[N+]([O-])c1ccc([CH]C(O)(O)[SiH3])cc1 + [H]", "bond_dissociation_enthalpy_kcal_per_mol": 89.4}
{"bond": "O-H", "radicals_formed": "[O]C(O)([SiH3])Cc1ccc([N+](=O)[O-])cc1 + [H]", "bond_dissociation_enthalpy_kcal_per_mol": 93.4}
{"bond": "Si-H", "radicals_formed": "O=[N+]([O-])c1ccc(CC(O)(O)[SiH2])cc1 + [H]", "bond_dissociation_enthalpy_kcal_per_mol": 92.7}

### OB(O)C(O)(O)CBr

{"bond": "B-O", "radicals_formed": "[OH] + O[B]C(O)(O)CBr", "bond_dissociation_enthalpy_kcal_per_mol": 152.1}
{"bond": "C-O", "radicals_formed": "OB(O)[C](O)CBr + [OH]", "bond_dissociation_enthalpy_kcal_per_mol": 85.7}
{"bond": "C-C", "radicals_formed": "OB(O)[C](O)O + [CH2]Br", "bond_dissociation_enthalpy_kcal_per_mol": 75.1}
{"bond": "C-Br", "radicals_formed": "[CH2]C(O)(O)B(O)O + [Br]", "bond_dissociation_enthalpy_kcal_per_mol": 72.5}
{"bond": "O-H", "radicals_formed": "[O]B(O)C(O)(O)CBr + [H]", "bond_dissociation_enthalpy_kcal_per_mol": 116.2}
{"bond": "O-H", "radicals_formed": "[O]C(O)(CBr)B(O)O + [H]", "bond_dissociation_enthalpy_kcal_per_mol": 102.4}
{"bond": "C-H", "radicals_formed": "OB(O)C(O)(O)[CH]Br + [H]", "bond_dissociation_enthalpy_kcal_per_mol": 101.1}

### OB(O)C(O)(O)Cc1ccc(F)cc1

{"bond": "B-O", "radicals_formed": "[OH] + O[B]C(O)(O)Cc1ccc(F)cc1", "bond_dissociation_enthalpy_kcal_per_mol": 152.0}
{"bond": "C-B", "radicals_formed": "O[B]O + O[C](O)Cc1ccc(F)cc1", "bond_dissociation_enthalpy_kcal_per_mol": 97.6}
{"bond": "C-O", "radicals_formed": "OB(O)[C](O)Cc1ccc(F)cc1 + [OH]", "bond_dissociation_enthalpy_kcal_per_mol": 87.2}
{"bond": "C-C", "radicals_formed": "OB(O)[C](O)O + [CH2]c1ccc(F)cc1", "bond_dissociation_enthalpy_kcal_per_mol": 62.8}
{"bond": "C-C", "radicals_formed": "[CH2]C(O)(O)B(O)O + Fc1cc[c]cc1", "bond_dissociation_enthalpy_kcal_per_mol": 105.0}
{"bond": "C-F", "radicals_formed": "OB(O)C(O)(O)Cc1cc[c]cc1 + [F]", "bond_dissociation_enthalpy_kcal_per_mol": 126.6}
{"bond": "O-H", "radicals_formed": "[O]C(O)(Cc1ccc(F)cc1)B(O)O + [H]", "bond_dissociation_enthalpy_kcal_per_mol": 98.3}
{"bond": "C-H", "radicals_formed": "OB(O)C(O)(O)[CH]c1ccc(F)cc1 + [H]", "bond_dissociation_enthalpy_kcal_per_mol": 90.8}
{"bond": "C-H", "radicals_formed": "OB(O)C(O)(O)Cc1[c]cc(F)cc1 + [H]", "bond_dissociation_enthalpy_kcal_per_mol": 113.9}
{"bond": "C-H", "radicals_formed": "OB(O)C(O)(O)Cc1c[c]c(F)cc1 + [H]", "bond_dissociation_enthalpy_kcal_per_mol": 115.1}

### OB(O)CC(O)(O)S

{"bond": "B-O", "radicals_formed": "[OH] + O[B]CC(O)(O)S", "bond_dissociation_enthalpy_kcal_per_mol": 151.3}
{"bond": "C-B", "radicals_formed": "O[B]O + [CH2]C(O)(O)S", "bond_dissociation_enthalpy_kcal_per_mol": 105.1}
{"bond": "C-C", "radicals_formed": "[CH2]B(O)O + O[C](O)S", "bond_dissociation_enthalpy_kcal_per_mol": 83.6}
{"bond": "C-O", "radicals_formed": "OB(O)C[C](O)S + [OH]", "bond_dissociation_enthalpy_kcal_per_mol": 94.2}
{"bond": "C-S", "radicals_formed": "OB(O)C[C](O)O + [SH]", "bond_dissociation_enthalpy_kcal_per_mol": 70.0}
{"bond": "O-H", "radicals_formed": "[O]B(O)CC(O)(O)S + [H]", "bond_dissociation_enthalpy_kcal_per_mol": 115.1}
{"bond": "C-H", "radicals_formed": "OB(O)[CH]C(O)(O)S + [H]", "bond_dissociation_enthalpy_kcal_per_mol": 94.3}
{"bond": "S-H", "radicals_formed": "OB(O)CC(O)(O)[S] + [H]", "bond_dissociation_enthalpy_kcal_per_mol": 88.1}

### OC(O)(Br)CCCl

{"bond": "C-O", "radicals_formed": "[OH] + O[C](Br)CCCl", "bond_dissociation_enthalpy_kcal_per_mol": 100.1}
{"bond": "C-Br", "radicals_formed": "O[C](O)CCCl + [Br]", "bond_dissociation_enthalpy_kcal_per_mol": 69.1}
{"bond": "C-C", "radicals_formed": "O[C](O)Br + [CH2]CCl", "bond_dissociation_enthalpy_kcal_per_mol": 89.6}
{"bond": "C-C", "radicals_formed": "[CH2]C(O)(O)Br + [CH2]Cl", "bond_dissociation_enthalpy_kcal_per_mol": 89.8}
{"bond": "C-Cl", "radicals_formed": "[CH2]CC(O)(O)Br + [Cl]", "bond_dissociation_enthalpy_kcal_per_mol": 84.8}
{"bond": "C-H", "radicals_formed": "OC(O)(Br)[CH]CCl + [H]", "bond_dissociation_enthalpy_kcal_per_mol": 100.0}
{"bond": "C-H", "radicals_formed": "OC(O)(Br)C[CH]Cl + [H]", "bond_dissociation_enthalpy_kcal_per_mol": 98.0}

### OC(O)(Br)COc1ccccc1

{"bond": "C-O", "radicals_formed": "[OH] + O[C](Br)COc1ccccc1", "bond_dissociation_enthalpy_kcal_per_mol": 101.3}
{"bond": "C-Br", "radicals_formed": "O[C](O)COc1ccccc1 + [Br]", "bond_dissociation_enthalpy_kcal_per_mol": 69.0}
{"bond": "C-C", "radicals_formed": "O[C](O)Br + [CH2]Oc1ccccc1", "bond_dissociation_enthalpy_kcal_per_mol": 86.8}
{"bond": "C-O", "radicals_formed": "[CH2]C(O)(O)Br + [O]c1ccccc1", "bond_dissociation_enthalpy_kcal_per_mol": 66.8}
{"bond": "C-O", "radicals_formed": "[O]CC(O)(O)Br + [c]1ccccc1", "bond_dissociation_enthalpy_kcal_per_mol": 101.3}
{"bond": "C-H", "radicals_formed": "OC(O)(Br)[CH]Oc1ccccc1 + [H]", "bond_dissociation_enthalpy_kcal_per_mol": 95.0}
{"bond": "C-H", "radicals_formed": "OC(O)(Br)COc1[c]cccc1 + [H]", "bond_dissociation_enthalpy_kcal_per_mol": 112.9}
{"bond": "C-H", "radicals_formed": "OC(O)(Br)COc1c[c]ccc1 + [H]", "bond_dissociation_enthalpy_kcal_per_mol": 112.7}
{"bond": "C-H", "radicals_formed": "OC(O)(Br)COc1cc[c]cc1 + [H]", "bond_dissociation_enthalpy_kcal_per_mol": 113.8}